Calculated geometry (gas phase, Å, at the energy minimum)

O=C(Cn1cnnn1)OCN1CC[C@@H]2[C@H](C(=O)O)S[C@H]2CC1, C12H17N5O4S

39
C12H17N5O4S
C -4.1169 -0.7198 -2.2130
C -1.5418 0.6284 -1.1513
O -4.8277 -1.0896 -3.2973
S -3.0392 -2.8620 -0.9300
N 3.4232 0.3001 -0.7449
H 0.6815 -1.1836 1.9427
H -0.7817 -1.3371 -1.5936
H -1.3925 1.0569 -2.1463
C -0.3456 1.0166 -0.2905
H 0.1867 0.7332 3.0036
C 2.2380 2.3478 1.2442
H 3.8855 2.7940 -0.0304
C 3.6810 2.1333 0.8059
C -1.0561 -2.0163 0.9932
N 3.6475 -0.9700 -0.7558
H 0.5869 0.7574 -0.8103
O 1.7442 1.2491 1.8030
H -2.5262 -1.8134 -3.1255
H 4.8920 -0.1922 2.0581
H -0.0956 2.2059 2.0168
C 0.2735 1.1860 2.0216
H -1.4753 -2.1611 1.9894
C -2.1487 -1.5708 0.0420
H 0.7655 -1.1644 0.2000
C 0.0894 -1.0029 1.0455
H 4.3463 2.3846 1.6296
O 1.6742 3.3995 1.0976
N 3.9278 0.7688 0.4101
C -1.7131 -0.8752 -1.2529
N -0.3582 0.3991 1.0440
C 4.4340 -0.2685 1.0891
H -5.6662 -0.6132 -3.2471
H -2.8895 -0.9583 0.5526
H -0.6436 -2.9731 0.6676
H -2.4490 1.0644 -0.7376
N 4.2825 -1.3621 0.3803
C -2.8239 -1.4811 -2.1356
H -0.3510 2.0982 -0.1560
O -4.5177 0.0916 -1.4189

Rotational constants (GHz): 0.521, 0.133, 0.123

CSCC(O)(O)CC(C)=O, C6H12O3S

22
C6H12O3S
H -0.6298 0.4780 2.1103
S 1.4618 1.5311 2.0808
H 0.5373 0.3294 -1.7180
H -0.6700 1.8897 1.0379
C -1.3665 -2.9539 -1.1722
C 1.9598 2.8720 0.9821
C 0.0854 0.0813 0.1319
C -1.2498 -0.5322 -0.2974
H -1.8990 0.2632 -0.6625
H 1.1801 3.6295 0.9450
H 2.8557 3.3062 1.4196
O 0.6465 0.8402 -0.9022
C -0.0929 1.0124 1.3278
H -2.4200 -3.0324 -0.9020
H -0.7843 -3.3064 -0.3198
H -1.1545 -3.5562 -2.0495
H 1.7011 -0.6443 0.8626
C -1.0063 -1.5217 -1.4210
O 0.8987 -1.0150 0.4710
H -1.7179 -1.0210 0.5547
H 2.1679 2.5011 -0.0146
O -0.5034 -1.1508 -2.4644

Rotational constants (GHz): 2.797, 0.580, 0.538